Computed positions (bohr), relaxed molecules. Atoms in the order of the SMILES, hydrogens last

COC(=O)[C@H]1COC(=O)[C@H]1C1CC1

atom x y z
C1 5.199 1.349 -3.131
O2 2.922 -0.109 -2.968
C3 2.573 -1.255 -0.737
O4 4.066 -1.172 0.978
C5 0.062 -2.582 -0.669
C6 -0.195 -4.441 1.515
O7 -2.853 -4.571 2.043
C8 -4.058 -2.508 1.115
O9 -6.277 -2.175 1.372
C10 -2.163 -0.777 -0.183
C11 -1.523 1.403 1.543
C12 -3.269 3.628 1.616
C13 -0.719 3.872 0.387
H14 6.837 0.148 -2.838
H15 5.188 2.832 -1.710
H16 5.210 2.147 -5.016
H17 -0.232 -3.536 -2.470
H18 0.803 -3.769 3.184
H19 0.440 -6.337 1.055
H20 -2.991 -0.054 -1.921
H21 -0.613 0.887 3.301
H22 -3.560 4.548 3.411
H23 -4.914 3.559 0.410
H24 -0.649 3.969 -1.651
H25 0.717 4.951 1.357

CO[P@](=O)(O)OCC1CCC1

atom x y z
C1 3.583 7.008 1.563
O2 3.082 4.348 1.443
P3 0.449 3.376 2.423
O4 -1.742 4.835 1.606
O5 0.808 3.253 5.389
O6 0.530 0.521 1.655
C7 0.088 -0.125 -0.960
C8 -0.082 -2.947 -1.147
C9 -2.388 -4.292 0.025
C10 -2.404 -6.074 -2.286
C11 -0.853 -4.067 -3.730
H12 3.757 7.601 3.526
H13 2.073 8.053 0.644
H14 5.358 7.307 0.589
H15 -0.753 3.645 6.229
H16 1.649 0.611 -2.093
H17 -1.669 0.766 -1.571
H18 1.671 -3.798 -0.476
H19 -2.171 -5.120 1.892
H20 -4.029 -3.045 0.024
H21 -1.285 -7.762 -1.935
H22 -4.223 -6.623 -3.068
H23 -2.089 -2.768 -4.748
H24 0.639 -4.702 -4.993